**Tautomers (computed, gas phase, 298.15 K, from a machine-learned potential, ±1.9 kJ/mol)**

tautomer A: tautomer B, ΔH (A to B) (kJ/mol), ΔG (A to B) (kJ/mol), B at equilibrium (%)
NCc1nc([N+](=O)[O-])c[nH]1: NCC1=NC([N+](=O)[O-])C=N1, 90.5, 88.8, <1
NCc1nc([N+](=O)[O-])c[nH]1: NCc1ncc([N+](=O)[O-])[nH]1, 1.3, 1.5, 35
NCc1nc([N+](=O)[O-])c[nH]1: NCC1=NC(=[N+]([O-])O)C=N1, 79.1, 79.6, <1